# Computed enthalpies of homolysis (isolated molecules, 298.15 K, some bonds left out, ±2 kJ/mol)

## CC(C)(C)C(O)C(=O)OCC(N)=O

{"bond": "C-C", "radicals_formed": "[CH3] + C[C](C)C(O)C(=O)OCC(N)=O", "enthalpy_of_homolysis_kj_per_mol": 363.1}
{"bond": "C-C", "radicals_formed": "C[C](C)C + NC(=O)COC(=O)[CH]O", "enthalpy_of_homolysis_kj_per_mol": 303.8}
{"bond": "C-O", "radicals_formed": "CC(C)(C)[CH]C(=O)OCC(N)=O + [OH]", "enthalpy_of_homolysis_kj_per_mol": 377.0}
{"bond": "C-C", "radicals_formed": "CC(C)(C)[CH]O + NC(=O)CO[C]=O", "enthalpy_of_homolysis_kj_per_mol": 379.7}
{"bond": "C-O", "radicals_formed": "CC(C)(C)C(O)[C]=O + NC(=O)C[O]", "enthalpy_of_homolysis_kj_per_mol": 410.6}
{"bond": "C-C", "radicals_formed": "[CH2]OC(=O)C(O)C(C)(C)C + N[C]=O", "enthalpy_of_homolysis_kj_per_mol": 360.9}
{"bond": "C-N", "radicals_formed": "CC(C)(C)C(O)C(=O)OC[C]=O + [NH2]", "enthalpy_of_homolysis_kj_per_mol": 417.7}
{"bond": "C-H", "radicals_formed": "[CH2]C(C)(C)C(O)C(=O)OCC(N)=O + [H]", "enthalpy_of_homolysis_kj_per_mol": 429.7}
{"bond": "C-H", "radicals_formed": "CC(C)(C)[C](O)C(=O)OCC(N)=O + [H]", "enthalpy_of_homolysis_kj_per_mol": 351.9}
{"bond": "O-H", "radicals_formed": "CC(C)(C)C([O])C(=O)OCC(N)=O + [H]", "enthalpy_of_homolysis_kj_per_mol": 452.3}
{"bond": "C-H", "radicals_formed": "CC(C)(C)C(O)C(=O)O[CH]C(N)=O + [H]", "enthalpy_of_homolysis_kj_per_mol": 391.4}
{"bond": "N-H", "radicals_formed": "CC(C)(C)C(O)C(=O)OCC([NH])=O + [H]", "enthalpy_of_homolysis_kj_per_mol": 471.3}

## CC(C)(C)C(O)C(=O)OCCO

{"bond": "C-C", "radicals_formed": "[CH3] + C[C](C)C(O)C(=O)OCCO", "enthalpy_of_homolysis_kj_per_mol": 363.4}
{"bond": "C-C", "radicals_formed": "C[C](C)C + O=C([CH]O)OCCO", "enthalpy_of_homolysis_kj_per_mol": 303.1}
{"bond": "C-O", "radicals_formed": "CC(C)(C)[CH]C(=O)OCCO + [OH]", "enthalpy_of_homolysis_kj_per_mol": 377.8}
{"bond": "C-C", "radicals_formed": "CC(C)(C)[CH]O + O=[C]OCCO", "enthalpy_of_homolysis_kj_per_mol": 378.7}
{"bond": "C-O", "radicals_formed": "CC(C)(C)C(O)[C]=O + [O]CCO", "enthalpy_of_homolysis_kj_per_mol": 419.5}
{"bond": "C-C", "radicals_formed": "[CH2]OC(=O)C(O)C(C)(C)C + [CH2]O", "enthalpy_of_homolysis_kj_per_mol": 368.0}
{"bond": "C-O", "radicals_formed": "[CH2]COC(=O)C(O)C(C)(C)C + [OH]", "enthalpy_of_homolysis_kj_per_mol": 401.2}
{"bond": "C-H", "radicals_formed": "[CH2]C(C)(C)C(O)C(=O)OCCO + [H]", "enthalpy_of_homolysis_kj_per_mol": 423.7}
{"bond": "C-H", "radicals_formed": "CC(C)(C)[C](O)C(=O)OCCO + [H]", "enthalpy_of_homolysis_kj_per_mol": 353.5}
{"bond": "O-H", "radicals_formed": "CC(C)(C)C([O])C(=O)OCCO + [H]", "enthalpy_of_homolysis_kj_per_mol": 455.1}
{"bond": "C-H", "radicals_formed": "CC(C)(C)C(O)C(=O)O[CH]CO + [H]", "enthalpy_of_homolysis_kj_per_mol": 416.8}
{"bond": "C-H", "radicals_formed": "CC(C)(C)C(O)C(=O)OC[CH]O + [H]", "enthalpy_of_homolysis_kj_per_mol": 382.8}
{"bond": "O-H", "radicals_formed": "CC(C)(C)C(O)C(=O)OCC[O] + [H]", "enthalpy_of_homolysis_kj_per_mol": 447.3}

## CC(C)(C)C(O)C(=O)OCCc1ccccc1

{"bond": "C-C", "radicals_formed": "[CH3] + C[C](C)C(O)C(=O)OCCc1ccccc1", "enthalpy_of_homolysis_kj_per_mol": 364.6}
{"bond": "C-C", "radicals_formed": "C[C](C)C + O=C([CH]O)OCCc1ccccc1", "enthalpy_of_homolysis_kj_per_mol": 305.9}
{"bond": "C-O", "radicals_formed": "CC(C)(C)[CH]C(=O)OCCc1ccccc1 + [OH]", "enthalpy_of_homolysis_kj_per_mol": 381.9}
{"bond": "C-C", "radicals_formed": "CC(C)(C)[CH]O + O=[C]OCCc1ccccc1", "enthalpy_of_homolysis_kj_per_mol": 380.3}
{"bond": "C-O", "radicals_formed": "CC(C)(C)C(O)[C]=O + [O]CCc1ccccc1", "enthalpy_of_homolysis_kj_per_mol": 423.7}
{"bond": "C-C", "radicals_formed": "[CH2]OC(=O)C(O)C(C)(C)C + [CH2]c1ccccc1", "enthalpy_of_homolysis_kj_per_mol": 331.5}
{"bond": "C-C", "radicals_formed": "[CH2]COC(=O)C(O)C(C)(C)C + [c]1ccccc1", "enthalpy_of_homolysis_kj_per_mol": 438.6}
{"bond": "C-H", "radicals_formed": "[CH2]C(C)(C)C(O)C(=O)OCCc1ccccc1 + [H]", "enthalpy_of_homolysis_kj_per_mol": 426.5}
{"bond": "C-H", "radicals_formed": "CC(C)(C)[C](O)C(=O)OCCc1ccccc1 + [H]", "enthalpy_of_homolysis_kj_per_mol": 355.5}
{"bond": "O-H", "radicals_formed": "CC(C)(C)C([O])C(=O)OCCc1ccccc1 + [H]", "enthalpy_of_homolysis_kj_per_mol": 456.3}
{"bond": "C-H", "radicals_formed": "CC(C)(C)C(O)C(=O)O[CH]Cc1ccccc1 + [H]", "enthalpy_of_homolysis_kj_per_mol": 418.9}
{"bond": "C-H", "radicals_formed": "CC(C)(C)C(O)C(=O)OC[CH]c1ccccc1 + [H]", "enthalpy_of_homolysis_kj_per_mol": 378.2}
{"bond": "C-H", "radicals_formed": "CC(C)(C)C(O)C(=O)OCCc1[c]cccc1 + [H]", "enthalpy_of_homolysis_kj_per_mol": 468.4}
{"bond": "C-H", "radicals_formed": "CC(C)(C)C(O)C(=O)OCCc1c[c]ccc1 + [H]", "enthalpy_of_homolysis_kj_per_mol": 471.1}
{"bond": "C-H", "radicals_formed": "CC(C)(C)C(O)C(=O)OCCc1cc[c]cc1 + [H]", "enthalpy_of_homolysis_kj_per_mol": 472.7}

## CC(C)(C)C(O)C(=O)OCN

{"bond": "C-C", "radicals_formed": "[CH3] + C[C](C)C(O)C(=O)OCN", "enthalpy_of_homolysis_kj_per_mol": 362.5}
{"bond": "C-C", "radicals_formed": "C[C](C)C + NCOC(=O)[CH]O", "enthalpy_of_homolysis_kj_per_mol": 303.0}
{"bond": "C-O", "radicals_formed": "CC(C)(C)[CH]C(=O)OCN + [OH]", "enthalpy_of_homolysis_kj_per_mol": 379.2}
{"bond": "C-C", "radicals_formed": "CC(C)(C)[CH]O + NCO[C]=O", "enthalpy_of_homolysis_kj_per_mol": 371.9}
{"bond": "C-O", "radicals_formed": "CC(C)(C)C(O)[C]=O + NC[O]", "enthalpy_of_homolysis_kj_per_mol": 416.6}
{"bond": "C-N", "radicals_formed": "[CH2]OC(=O)C(O)C(C)(C)C + [NH2]", "enthalpy_of_homolysis_kj_per_mol": 381.5}
{"bond": "C-H", "radicals_formed": "[CH2]C(C)(C)C(O)C(=O)OCN + [H]", "enthalpy_of_homolysis_kj_per_mol": 428.1}
{"bond": "C-H", "radicals_formed": "CC(C)(C)[C](O)C(=O)OCN + [H]", "enthalpy_of_homolysis_kj_per_mol": 358.7}
{"bond": "O-H", "radicals_formed": "CC(C)(C)C([O])C(=O)OCN + [H]", "enthalpy_of_homolysis_kj_per_mol": 456.3}
{"bond": "C-H", "radicals_formed": "CC(C)(C)C(O)C(=O)O[CH]N + [H]", "enthalpy_of_homolysis_kj_per_mol": 406.3}
{"bond": "N-H", "radicals_formed": "CC(C)(C)C(O)C(=O)OC[NH] + [H]", "enthalpy_of_homolysis_kj_per_mol": 435.8}

## CC(C)(C)C(O)C(=O)OCO

{"bond": "C-C", "radicals_formed": "[CH3] + C[C](C)C(O)C(=O)OCO", "enthalpy_of_homolysis_kj_per_mol": 363.8}
{"bond": "C-C", "radicals_formed": "C[C](C)C + O=C([CH]O)OCO", "enthalpy_of_homolysis_kj_per_mol": 301.7}
{"bond": "C-O", "radicals_formed": "CC(C)(C)[CH]C(=O)OCO + [OH]", "enthalpy_of_homolysis_kj_per_mol": 376.4}
{"bond": "C-C", "radicals_formed": "CC(C)(C)[CH]O + O=[C]OCO", "enthalpy_of_homolysis_kj_per_mol": 380.3}
{"bond": "C-O", "radicals_formed": "CC(C)(C)C(O)[C]=O + [O]CO", "enthalpy_of_homolysis_kj_per_mol": 414.5}
{"bond": "C-O", "radicals_formed": "[CH2]OC(=O)C(O)C(C)(C)C + [OH]", "enthalpy_of_homolysis_kj_per_mol": 422.2}
{"bond": "C-H", "radicals_formed": "[CH2]C(C)(C)C(O)C(=O)OCO + [H]", "enthalpy_of_homolysis_kj_per_mol": 426.6}
{"bond": "C-H", "radicals_formed": "CC(C)(C)[C](O)C(=O)OCO + [H]", "enthalpy_of_homolysis_kj_per_mol": 354.3}
{"bond": "O-H", "radicals_formed": "CC(C)(C)C([O])C(=O)OCO + [H]", "enthalpy_of_homolysis_kj_per_mol": 456.0}
{"bond": "C-H", "radicals_formed": "CC(C)(C)C(O)C(=O)O[CH]O + [H]", "enthalpy_of_homolysis_kj_per_mol": 412.4}
{"bond": "O-H", "radicals_formed": "CC(C)(C)C(O)C(=O)OC[O] + [H]", "enthalpy_of_homolysis_kj_per_mol": 449.4}

## CC(C)(C)C(O)C(=O)OCS

{"bond": "C-C", "radicals_formed": "[CH3] + C[C](C)C(O)C(=O)OCS", "enthalpy_of_homolysis_kj_per_mol": 362.4}
{"bond": "C-C", "radicals_formed": "C[C](C)C + O=C([CH]O)OCS", "enthalpy_of_homolysis_kj_per_mol": 303.6}
{"bond": "C-O", "radicals_formed": "CC(C)(C)[CH]C(=O)OCS + [OH]", "enthalpy_of_homolysis_kj_per_mol": 377.4}
{"bond": "C-C", "radicals_formed": "CC(C)(C)[CH]O + O=[C]OCS", "enthalpy_of_homolysis_kj_per_mol": 381.1}
{"bond": "C-O", "radicals_formed": "CC(C)(C)C(O)[C]=O + [O]CS", "enthalpy_of_homolysis_kj_per_mol": 417.2}
{"bond": "C-S", "radicals_formed": "[CH2]OC(=O)C(O)C(C)(C)C + [SH]", "enthalpy_of_homolysis_kj_per_mol": 314.4}
{"bond": "C-H", "radicals_formed": "[CH2]C(C)(C)C(O)C(=O)OCS + [H]", "enthalpy_of_homolysis_kj_per_mol": 426.6}
{"bond": "C-H", "radicals_formed": "CC(C)(C)[C](O)C(=O)OCS + [H]", "enthalpy_of_homolysis_kj_per_mol": 356.6}
{"bond": "O-H", "radicals_formed": "CC(C)(C)C([O])C(=O)OCS + [H]", "enthalpy_of_homolysis_kj_per_mol": 455.2}
{"bond": "C-H", "radicals_formed": "CC(C)(C)C(O)C(=O)O[CH]S + [H]", "enthalpy_of_homolysis_kj_per_mol": 407.4}
{"bond": "S-H", "radicals_formed": "CC(C)(C)C(O)C(=O)OC[S] + [H]", "enthalpy_of_homolysis_kj_per_mol": 367.5}

## CC(C)(C)C(O)C(=O)OC[N+](=O)[O-]

{"bond": "C-C", "radicals_formed": "[CH3] + C[C](C)C(O)C(=O)OC[N+](=O)[O-]", "enthalpy_of_homolysis_kj_per_mol": 361.7}
{"bond": "C-C", "radicals_formed": "C[C](C)C + O=C([CH]O)OC[N+](=O)[O-]", "enthalpy_of_homolysis_kj_per_mol": 303.2}
{"bond": "C-O", "radicals_formed": "CC(C)(C)[CH]C(=O)OC[N+](=O)[O-] + [OH]", "enthalpy_of_homolysis_kj_per_mol": 373.8}
{"bond": "C-C", "radicals_formed": "CC(C)(C)[CH]O + O=[C]OC[N+](=O)[O-]", "enthalpy_of_homolysis_kj_per_mol": 391.3}
{"bond": "C-O", "radicals_formed": "CC(C)(C)C(O)[C]=O + [O]C[N+](=O)[O-]", "enthalpy_of_homolysis_kj_per_mol": 413.9}
{"bond": "C-H", "radicals_formed": "[CH2]C(C)(C)C(O)C(=O)OC[N+](=O)[O-] + [H]", "enthalpy_of_homolysis_kj_per_mol": 429.7}
{"bond": "C-H", "radicals_formed": "CC(C)(C)[C](O)C(=O)OC[N+](=O)[O-] + [H]", "enthalpy_of_homolysis_kj_per_mol": 349.2}
{"bond": "O-H", "radicals_formed": "CC(C)(C)C([O])C(=O)OC[N+](=O)[O-] + [H]", "enthalpy_of_homolysis_kj_per_mol": 456.7}
{"bond": "C-H", "radicals_formed": "CC(C)(C)C(O)C(=O)O[CH][N+](=O)[O-] + [H]", "enthalpy_of_homolysis_kj_per_mol": 418.9}
{"bond": "C-N", "radicals_formed": "[CH2]OC(=O)C(O)C(C)(C)C + O=[N+][O-]", "enthalpy_of_homolysis_kj_per_mol": 246.7}

## CC(C)(C)C(O)C(=O)OCc1ccccc1

{"bond": "C-C", "radicals_formed": "[CH3] + C[C](C)C(O)C(=O)OCc1ccccc1", "enthalpy_of_homolysis_kj_per_mol": 367.0}
{"bond": "C-C", "radicals_formed": "C[C](C)C + O=C([CH]O)OCc1ccccc1", "enthalpy_of_homolysis_kj_per_mol": 307.5}
{"bond": "C-O", "radicals_formed": "CC(C)(C)[CH]C(=O)OCc1ccccc1 + [OH]", "enthalpy_of_homolysis_kj_per_mol": 382.5}
{"bond": "C-C", "radicals_formed": "CC(C)(C)[CH]O + O=[C]OCc1ccccc1", "enthalpy_of_homolysis_kj_per_mol": 380.6}
{"bond": "C-O", "radicals_formed": "CC(C)(C)C(O)[C]=O + [O]Cc1ccccc1", "enthalpy_of_homolysis_kj_per_mol": 423.8}
{"bond": "C-C", "radicals_formed": "[CH2]OC(=O)C(O)C(C)(C)C + [c]1ccccc1", "enthalpy_of_homolysis_kj_per_mol": 432.6}
{"bond": "C-H", "radicals_formed": "[CH2]C(C)(C)C(O)C(=O)OCc1ccccc1 + [H]", "enthalpy_of_homolysis_kj_per_mol": 428.5}
{"bond": "C-H", "radicals_formed": "CC(C)(C)[C](O)C(=O)OCc1ccccc1 + [H]", "enthalpy_of_homolysis_kj_per_mol": 356.9}
{"bond": "O-H", "radicals_formed": "CC(C)(C)C([O])C(=O)OCc1ccccc1 + [H]", "enthalpy_of_homolysis_kj_per_mol": 456.2}
{"bond": "C-H", "radicals_formed": "CC(C)(C)C(O)C(=O)O[CH]c1ccccc1 + [H]", "enthalpy_of_homolysis_kj_per_mol": 365.8}
{"bond": "C-H", "radicals_formed": "CC(C)(C)C(O)C(=O)OCc1[c]cccc1 + [H]", "enthalpy_of_homolysis_kj_per_mol": 472.3}
{"bond": "C-H", "radicals_formed": "CC(C)(C)C(O)C(=O)OCc1c[c]ccc1 + [H]", "enthalpy_of_homolysis_kj_per_mol": 472.0}
{"bond": "C-H", "radicals_formed": "CC(C)(C)C(O)C(=O)OCc1cc[c]cc1 + [H]", "enthalpy_of_homolysis_kj_per_mol": 472.1}